Electron affinities of radicals (computed, gas phase, 298.15 K, machine-learned potential, ±0.5 kcal/mol):

radical: anion | electron affinity (kcal/mol)
- CSC1CCC([NH])CC1: CSC1CCC([NH-])CC1 | 24.2
- CSC1CCC([S])CC1: CSC1CCC([S-])CC1 | 52.8